Calculated enthalpies of isomers of C12H8FNO2 (isolated molecules, 298.15 K, ±3 kJ/mol)

| isomer | relative enthalpy (kJ/mol) |
| --- | --- |
| O=[N+]([O-])c1cccc(-c2ccc(F)cc2)c1 | 221 |
| O=C(Oc1ccccc1F)c1ccccn1 | 0 |